**Bond lengths and angles of C[C@H]1C[N@]1[Si](C)(C)C (calculated, gas phase, atoms numbered as in the SMILES, hydrogens last)**

bond: length (Å)
C1-C2: 1.501
C2-C3: 1.480
C3-N4: 1.461
N4-Si5: 1.734
Si5-C6: 1.860
Si5-C7: 1.861
Si5-C8: 1.872
N4-C2: 1.457

angle: value (degrees)
C1-C2-C3: 121.2
C1-C2-N4: 117.0
C3-C2-N4: 59.7
C2-C3-N4: 59.4
C3-N4-Si5: 123.2
C3-N4-C2: 61.0
Si5-N4-C2: 123.9
N4-Si5-C6: 106.9
N4-Si5-C7: 106.7
N4-Si5-C8: 112.4
C6-Si5-C7: 112.0
C6-Si5-C8: 109.6
C7-Si5-C8: 109.3